Bond strengths (computed, gas phase, 298.15 K, ±2 kJ/mol):

N#Cc1ccc2ccc(CO)nc2c1

bond,radicals formed,bond dissociation enthalpy (kJ/mol)
C-C,[C]#N + OCc1ccc2cc[c]cc2n1,556
C-H,N#Cc1[c]c2nc(CO)ccc2cc1 + [H],488
C-H,N#Cc1[c]cc2ccc(CO)nc2c1 + [H],481
C-H,N#Cc1ccc2c[c]c(CO)nc2c1 + [H],476
C-H,N#Cc1c[c]c2ccc(CO)nc2c1 + [H],475
C-H,N#Cc1ccc2[c]cc(CO)nc2c1 + [H],473
O-H,N#Cc1ccc2ccc(C[O])nc2c1 + [H],447
C-C,N#Cc1ccc2cc[c]nc2c1 + [CH2]O,409
C-O,[CH2]c1ccc2ccc(C#N)cc2n1 + [OH],353
C-H,N#Cc1ccc2ccc([CH]O)nc2c1 + [H],328

N#Cc1ccc2ccc(F)cc2n1

bond,radicals formed,bond dissociation enthalpy (kJ/mol)
C-F,N#Cc1ccc2cc[c]cc2n1 + [F],528
C-C,[C]#N + Fc1ccc2cc[c]nc2c1,521
C-H,N#Cc1ccc2ccc(F)[c]c2n1 + [H],495
C-H,N#Cc1ccc2c[c]c(F)cc2n1 + [H],484
C-H,N#Cc1[c]cc2ccc(F)cc2n1 + [H],481
C-H,N#Cc1ccc2[c]cc(F)cc2n1 + [H],476
C-H,N#Cc1c[c]c2ccc(F)cc2n1 + [H],474